## Calculated reaction energies (isolated molecules, 298.15 K, ±4 kJ/mol)

reaction	type	reaction enthalpy (kJ/mol)	ΔG (kJ/mol)
CC(=O)Oc1ccc2c(C(=O)O)c[nH]c2c1 + ClCl → CC(=O)Oc1ccc2c(C(=O)O)c(Cl)[nH]c2c1 + Cl	chlorination of the aromatic ring	-105.8	-103.8
CC(=O)Oc1ccc2c(C(=O)O)c[nH]c2c1 + O[N+](=O)[O-] → CC(=O)Oc1ccc2c(C(=O)O)c([N+](=O)[O-])[nH]c2c1 + O	nitration of the aromatic ring with nitric acid	-97.3	-88.2
CC(=O)Oc1ccc2c(C(=O)O)c[nH]c2c1 + O[N+](=O)[O-] → CC(=O)Oc1cc2[nH]cc(C(=O)O)c2cc1[N+](=O)[O-] + O	nitration of the aromatic ring with nitric acid	-111.2	-103.1
CC(=O)Oc1ccc2c(C(=O)O)c[nH]c2c1 + ClCl → O=C(CCl)Oc1ccc2c(C(=O)O)c[nH]c2c1 + Cl	chlorination of a saturated carbon	-95.6	-91.2
CC(=O)Oc1ccc2c(C(C)(C)C)c[nH]c2c1 + O → CC(=O)O + CC(C)(C)c1c[nH]c2cc(O)ccc12	hydrolysis of the C(=O)-O bond	-6.5	-12.6
CC(=O)Oc1ccc2c(C(C)(C)C)c[nH]c2c1 + ClCl → CC(C)(C)c1c[nH]c2cc(OC(=O)CCl)ccc12 + Cl	chlorination of a saturated carbon	-96.3	-91.7
CC(=O)Oc1ccc2c(C(C)(C)C)c[nH]c2c1 + O[N+](=O)[O-] → CC(=O)Oc1ccc2c(C(C)(C)C)c[nH]c2c1[N+](=O)[O-] + O	nitration of the aromatic ring with nitric acid	-126.7	-116.2
CC(=O)Oc1ccc2c(C(C)(C)C)c[nH]c2c1 + C → CC + CC(C)(C)c1c[nH]c2cc(OC=O)ccc12	exchange of groups with methane	41.8	40.7
CC(=O)Oc1ccc2c(C(C)C)c[nH]c2c1 + ClCl → CC(=O)Oc1cc2[nH]cc(C(C)C)c2cc1Cl + Cl	chlorination of the aromatic ring	-119.0	-116.3
CC(=O)Oc1ccc2c(C(C)C)c[nH]c2c1 + O[N+](=O)[O-] → CC(=O)Oc1cc2[nH]cc(C(C)C)c2cc1[N+](=O)[O-] + O	nitration of the aromatic ring with nitric acid	-121.1	-111.6
CC(=O)Oc1ccc2c(C(C)C)c[nH]c2c1 + O[N+](=O)[O-] → CC(=O)Oc1ccc2c(C(C)C)c[nH]c2c1[N+](=O)[O-] + O	nitration of the aromatic ring with nitric acid	-129.4	-118.7
CC(=O)Oc1ccc2c(C(C)C)c[nH]c2c1 + O → CC(=O)O + CC(C)c1c[nH]c2cc(O)ccc12	hydrolysis of the C(=O)-O bond	-6.5	-12.6